## Electron affinities of radicals, computed (isolated molecules, 298.15 K, from a machine-learned potential, ±2 kJ/mol)

| radical | anion | electron affinity (kJ/mol) |
| --- | --- | --- |
| CCC(CCC[NH])CC(C)(C)C | CCC(CCC[NH-])CC(C)(C)C | 100.2 |
| [CH2]C(=O)NCC(CC)CCC(C)(C)C | [CH2-]C(=O)NCC(CC)CCC(C)(C)C | 165.5 |
| CCC([CH]C(=O)O)CCC1CC1 | CCC([CH-]C(=O)O)CCC1CC1 | 166.7 |
| [CH2]C(=O)OC(CC)CCBr | [CH2-]C(=O)OC(CC)CCBr | 203.8 |
| CCC(CCC(C)(C)C)C[N]C(C)=O | CCC(CCC(C)(C)C)C[N-]C(C)=O | 272.0 |
| CCC(CCC1CC1)CC([O])=O | CCC(CCC1CC1)CC(=O)[O-] | 335.0 |